# Electron affinities of radicals (computed, gas phase, 298.15 K, ±0.5 kcal/mol)

| radical | anion | electron affinity (kcal/mol) |
| --- | --- | --- |
| C=C[C](C=O)C(C)=O | C=C[C-](C=O)C(C)=O | 62.6 |
| [CH2]C(=O)C(C=C)C=O | C=CC(C=O)C([CH2-])=O | 56.2 |
| N#C[CH]N=CCCN | N#C[CH-]N=CCCN | 44.1 |
| N#CCN=CCC[NH] | N#CCN=CCC[NH-] | 33.5 |
| [NH]C(=O)c1ccc(-c2ccc([N+](=O)[O-])cc2)cc1 | [NH-]C(=O)c1ccc(-c2ccc([N+](=O)[O-])cc2)cc1 | 78.2 |